Electron affinities of radicals, computed (isolated molecules, 298.15 K, ±0.02 eV)

radical                         anion                            electron affinity (eV)
FC1C[N]SC1                      FC1C[N-]SC1                      0.921
[CH2]C(=O)Oc1cc(SC)cc(C2CC2)c1  [CH2-]C(=O)Oc1cc(SC)cc(C2CC2)c1  2.277